Enthalpies of homolysis, computed (gas phase, 298.15 K, ±2 kJ/mol)

CC(C)C1CCCN1C(=O)Oc1cnon1

{"bond": "C-O", "radicals_formed": "CC(C)C1CCCN1[C]=O + [O]c1cnon1", "enthalpy_of_homolysis_kj_per_mol": 331}
{"bond": "C-C", "radicals_formed": "isopropyl radical (C[CH]C) + O=C(Oc1cnon1)N1[CH]CCC1", "enthalpy_of_homolysis_kj_per_mol": 343}
{"bond": "C-C", "radicals_formed": "methyl radical ([CH3]) + C[CH]C1CCCN1C(=O)Oc1cnon1", "enthalpy_of_homolysis_kj_per_mol": 370}
{"bond": "C-H", "radicals_formed": "CC(C)C1CC[CH]N1C(=O)Oc1cnon1 + hydrogen atom ([H])", "enthalpy_of_homolysis_kj_per_mol": 388}
{"bond": "C-H", "radicals_formed": "CC(C)[C]1CCCN1C(=O)Oc1cnon1 + hydrogen atom ([H])", "enthalpy_of_homolysis_kj_per_mol": 391}
{"bond": "C-H", "radicals_formed": "C[C](C)C1CCCN1C(=O)Oc1cnon1 + hydrogen atom ([H])", "enthalpy_of_homolysis_kj_per_mol": 401}
{"bond": "C-H", "radicals_formed": "CC(C)C1C[CH]CN1C(=O)Oc1cnon1 + hydrogen atom ([H])", "enthalpy_of_homolysis_kj_per_mol": 411}
{"bond": "C-H", "radicals_formed": "CC(C)C1[CH]CCN1C(=O)Oc1cnon1 + hydrogen atom ([H])", "enthalpy_of_homolysis_kj_per_mol": 412}
{"bond": "C-N", "radicals_formed": "CC(C)C1CCC[N]1 + O=[C]Oc1cnon1", "enthalpy_of_homolysis_kj_per_mol": 419}
{"bond": "C-H", "radicals_formed": "[CH2]C(C)C1CCCN1C(=O)Oc1cnon1 + hydrogen atom ([H])", "enthalpy_of_homolysis_kj_per_mol": 423}
{"bond": "C-O", "radicals_formed": "CC(C)C1CCCN1C([O])=O + [c]1cnon1", "enthalpy_of_homolysis_kj_per_mol": 437}
{"bond": "C-H", "radicals_formed": "CC(C)C1CCCN1C(=O)Oc1[c]non1 + hydrogen atom ([H])", "enthalpy_of_homolysis_kj_per_mol": 501}

C=CC(OC=N)SC

{"bond": "C-S", "radicals_formed": "C=C[CH]OC=N + C[S]", "enthalpy_of_homolysis_kj_per_mol": 236}
{"bond": "C-O", "radicals_formed": "C=C[CH]SC + N=C[O]", "enthalpy_of_homolysis_kj_per_mol": 261}
{"bond": "C-S", "radicals_formed": "C=CC([S])OC=N + methyl radical ([CH3])", "enthalpy_of_homolysis_kj_per_mol": 305}
{"bond": "C-H", "radicals_formed": "C=C[C](OC=N)SC + hydrogen atom ([H])", "enthalpy_of_homolysis_kj_per_mol": 350}
{"bond": "C-O", "radicals_formed": "C=CC([O])SC + [CH]=N", "enthalpy_of_homolysis_kj_per_mol": 388}
{"bond": "C-C", "radicals_formed": "vinyl radical ([CH]=C) + CS[CH]OC=N", "enthalpy_of_homolysis_kj_per_mol": 398}
{"bond": "C-H", "radicals_formed": "[CH2]SC(C=C)OC=N + hydrogen atom ([H])", "enthalpy_of_homolysis_kj_per_mol": 398}
{"bond": "N-H", "radicals_formed": "C=CC(OC=[N])SC + hydrogen atom ([H])", "enthalpy_of_homolysis_kj_per_mol": 416}
{"bond": "C-H", "radicals_formed": "C=CC(O[C]=N)SC + hydrogen atom ([H])", "enthalpy_of_homolysis_kj_per_mol": 421}
{"bond": "C-H", "radicals_formed": "C=[C]C(OC=N)SC + hydrogen atom ([H])", "enthalpy_of_homolysis_kj_per_mol": 459}
{"bond": "C-H", "radicals_formed": "[CH]=CC(OC=N)SC + hydrogen atom ([H])", "enthalpy_of_homolysis_kj_per_mol": 469}